Computed forces (±0.009 eV/Å), one bond to hydrogen stretched or pressed. Atoms in the order of the SMILES, hydrogens last

| molecule | bond | relaxed length (Å) | length (Å) | force on H, away from its neighbour (eV/Å) | energy above the relaxed shape (eV) |
| --- | --- | --- | --- | --- | --- |
| CC(=O)N/C(CN)=N/O | C6–H14 | 1.086 | 0.999 | 3.811 | 0.153 |